Computed deprotonation enthalpies (isolated molecules, 298.15 K, ±2 kJ/mol)

**CCS(=O)(=O)NCO**

ion formed: atom; deprotonation enthalpy (kJ/mol)
CCS(=O)(=O)[N-]CO: N; 1431.7
CCS(=O)(=O)NC[O-]: O; 1475.4
C[CH-]S(=O)(=O)NCO: C; 1521.4

**CCS(=O)(=O)NCS**

CCS(=O)(=O)NC[S-]: S; 1399.9
CCS(=O)(=O)[N-]CS: N; 1424.2
C[CH-]S(=O)(=O)NCS: C; 1534.5

**CCS(=O)(=O)NCSC**

CCS(=O)(=O)[N-]CSC: N; 1427.2
C[CH-]S(=O)(=O)NCSC: C; 1530.3

**CN(C)CNS(C)(=O)=O**

CN(C)C[N-]S(C)(=O)=O: N; 1441.3
[CH2-]S(=O)(=O)NCN(C)C: C; 1536.4

**CNS(=O)(=O)CBr**

C[N-]S(=O)(=O)CBr: N; 1425.6
CNS(=O)(=O)[CH-]Br: C; 1489.3

**CNS(=O)(=O)CC(C)=O**

C[N-]S(=O)(=O)CC(C)=O: N; 1428.3
CNS(=O)(=O)[CH-]C(C)=O: C; 1429.6
[CH2-]C(=O)CS(=O)(=O)NC: C; 1447.7

**CNS(=O)(=O)CC(C)C**

C[N-]S(=O)(=O)CC(C)C: N; 1452.4
CNS(=O)(=O)[CH-]C(C)C: C; 1539.2

**CNS(=O)(=O)CC(N)=O**

C[N-]S(=O)(=O)CC(N)=O: N; 1405.0
CNS(=O)(=O)CC([NH-])=O: N; 1426.4
CNS(=O)(=O)[CH-]C(N)=O: C; 1446.2